Tautomeric equilibria (computed, isolated molecules, 298.15 K, ±2 kJ/mol)

tautomer A,tautomer B,ΔH (A to B) (kJ/mol),ΔG (A to B) (kJ/mol)
C=C(O)c1nc(Cc2ccccc2)co1,CC(=O)c1nc(Cc2ccccc2)co1,-27,-30
C=C(O)c1nc(N(C)C)co1,CC(=O)c1nc(N(C)C)co1,-31,-35